## Reaction enthalpies from bond strengths (computed, gas phase, 298.15 K, bond dissociation enthalpies in kJ/mol, machine-learned potential, ±2 kJ/mol)

Nc1ccnc(CO)c1 + water (O) -> hydroxylamine (NO) + 2-hydroxymethylpyridine (OCc1ccccn1); broken N-C in Nc1ccnc(CO)c1 446, O-H in water (O) 496; formed N-O in hydroxylamine (NO) 266, C-H in 2-hydroxymethylpyridine (OCc1ccccn1) 470; ΔH 942 - 736 = 206 kJ/mol